# Bond lengths and angles, calculated (gas phase, atoms numbered as in the SMILES, hydrogens last)

## CP(C)C[C@H](O)[C@H](O)c1ccco1

bond: length (Å)
C1-P2: 1.831
P2-C3: 1.831
P2-C4: 1.848
C4-C5: 1.528
C5-O6: 1.417
C5-C7: 1.542
C7-O8: 1.415
C7-C9: 1.491
C9:C10: 1.355
C10:C11: 1.435
C11:C12: 1.353
C12:O13: 1.364
O13:C9: 1.363
C1-H14: 1.089
C1-H15: 1.089
C1-H16: 1.091
C3-H17: 1.088
C3-H18: 1.091
C3-H19: 1.089
C4-H20: 1.093
C4-H21: 1.093
C5-H22: 1.092
O6-H23: 0.965
C7-H24: 1.091
O8-H25: 0.971
C10-H26: 1.075
C11-H27: 1.075
C12-H28: 1.074

angle: value (degrees)
C1-P2-C3: 100.4
C1-P2-C4: 99.2
C3-P2-C4: 101.1
P2-C4-C5: 115.2
C4-C5-O6: 111.4
C4-C5-C7: 114.4
O6-C5-C7: 108.5
C5-C7-O8: 111.3
C5-C7-C9: 112.1
O8-C7-C9: 111.0
C7-C9-C10: 133.1
C7-C9-O13: 116.3
C10-C9-O13: 110.5
C9-C10-C11: 106.1

## CP(C)C[C@H](O)[C@@H](O)c1ccco1

bond: length (Å)
C1-P2: 1.835
P2-C3: 1.833
P2-C4: 1.845
C4-C5: 1.521
C5-O6: 1.424
C5-C7: 1.524
C7-O8: 1.416
C7-C9: 1.484
C9:C10: 1.356
C10:C11: 1.432
C11:C12: 1.354
C12:O13: 1.359
O13:C9: 1.364
C1-H14: 1.091
C1-H15: 1.089
C1-H16: 1.089
C3-H17: 1.089
C3-H18: 1.089
C3-H19: 1.091
C4-H20: 1.093
C4-H21: 1.093
C5-H22: 1.095
O6-H23: 0.963
C7-H24: 1.097
O8-H25: 0.963
C10-H26: 1.076
C11-H27: 1.075
C12-H28: 1.074

angle: value (degrees)
C1-P2-C3: 99.7
C1-P2-C4: 99.5
C3-P2-C4: 99.3
P2-C4-C5: 110.9
C4-C5-O6: 111.3
C4-C5-C7: 112.9
O6-C5-C7: 104.7
C5-C7-O8: 110.0
C5-C7-C9: 111.8
O8-C7-C9: 109.2
C7-C9-C10: 132.6
C7-C9-O13: 117.2
C10-C9-O13: 110.1
C9-C10-C11: 106.4

## CC(C)(C)N1CC[C@H](N)C1

bond: length (Å)
C1-C2: 1.526
C2-C3: 1.527
C2-C4: 1.533
C2-N5: 1.473
N5-C6: 1.462
C6-C7: 1.536
C7-C8: 1.541
C8-N9: 1.461
C8-C10: 1.530
C10-N5: 1.458
C1-H11: 1.089
C1-H12: 1.090
C1-H13: 1.090
C3-H14: 1.090
C3-H15: 1.089
C3-H16: 1.090
C4-H17: 1.090
C4-H18: 1.090
C4-H19: 1.090
C6-H20: 1.087
C6-H21: 1.100
C7-H22: 1.088
C7-H23: 1.088
C8-H24: 1.089
N9-H25: 1.014
N9-H26: 1.013
C10-H27: 1.103
C10-H28: 1.088

angle: value (degrees)
C1-C2-C3: 108.3
C1-C2-C4: 109.3
C1-C2-N5: 108.2
C3-C2-C4: 109.2
C3-C2-N5: 108.2
C4-C2-N5: 113.6
C2-N5-C6: 116.9
C2-N5-C10: 117.2
C6-N5-C10: 103.3
N5-C6-C7: 103.7
C6-C7-C8: 105.1
C7-C8-N9: 109.7
C7-C8-C10: 102.4
N9-C8-C10: 114.2

## N#CCc1nccc(C(N)=O)n1

bond: length (Å)
N1#C2: 1.155
C2-C3: 1.460
C3-C4: 1.510
C4:N5: 1.334
N5:C6: 1.334
C6:C7: 1.388
C7:C8: 1.383
C8-C9: 1.508
C9-N10: 1.345
C9=O11: 1.217
C8:N12: 1.336
N12:C4: 1.327
C3-H13: 1.090
C3-H14: 1.090
C6-H15: 1.082
C7-H16: 1.078
N10-H17: 1.002
N10-H18: 1.005

angle: value (degrees)
N1-C2-C3: 179.2
C2-C3-C4: 113.2
C3-C4-N5: 115.3
C3-C4-N12: 118.2
N5-C4-N12: 126.5
C4-N5-C6: 116.0
N5-C6-C7: 122.6
C6-C7-C8: 116.2
C7-C8-C9: 120.1
C7-C8-N12: 122.2
C9-C8-N12: 117.6
C8-C9-N10: 113.9
C8-C9-O11: 120.7
N10-C9-O11: 125.4

## O=C(O)c1nnnc2c1CC[C@H](CS[C@@H]1CCc3scnc31)C2

bond: length (Å)
O1=C2: 1.201
C2-O3: 1.330
C2-C4: 1.509
C4:N5: 1.336
N5:N6: 1.316
N6:N7: 1.316
N7:C8: 1.341
C8:C9: 1.397
C9-C10: 1.504
C10-C11: 1.523
C11-C12: 1.521
C12-C13: 1.522
C13-S14: 1.807
S14-C15: 1.827
C15-C16: 1.547
C16-C17: 1.551
C17-C18: 1.496
C18:S19: 1.706
S19:C20: 1.732
C20:N21: 1.305
N21:C22: 1.370
C12-C23: 1.524
C9:C4: 1.390
C22-C15: 1.495
C23-C8: 1.500
C22:C18: 1.361
O3-H24: 0.975
C10-H25: 1.093
C10-H26: 1.087
C11-H27: 1.090
C11-H28: 1.095
C12-H29: 1.095
C13-H30: 1.093
C13-H31: 1.089
C15-H32: 1.088
C16-H33: 1.090
C16-H34: 1.089
C17-H35: 1.088
C17-H36: 1.091
C20-H37: 1.079
C23-H38: 1.090
C23-H39: 1.095

angle: value (degrees)
O1-C2-O3: 123.0
O1-C2-C4: 123.1
O3-C2-C4: 113.8
C2-C4-N5: 113.3
C2-C4-C9: 124.1
N5-C4-C9: 122.6
C4-N5-N6: 121.0
N5-N6-N7: 120.1
N6-N7-C8: 120.9
N7-C8-C9: 122.2
N7-C8-C23: 115.5
C9-C8-C23: 122.3
C8-C9-C10: 121.8
C8-C9-C4: 113.2

## CN(C)c1ncnc2c1[C@](F)([Si](C)(C)C)CS2

bond: length (Å)
C1-N2: 1.457
N2-C3: 1.465
N2-C4: 1.392
C4:N5: 1.340
N5:C6: 1.330
C6:N7: 1.330
N7:C8: 1.332
C8:C9: 1.397
C9-C10: 1.501
C10-F11: 1.428
C10-Si12: 1.931
Si12-C13: 1.862
Si12-C14: 1.864
Si12-C15: 1.872
C10-C16: 1.536
C16-S17: 1.815
C9:C4: 1.403
S17-C8: 1.743
C1-H18: 1.093
C1-H19: 1.089
C1-H20: 1.085
C3-H21: 1.083
C3-H22: 1.096
C3-H23: 1.088
C6-H24: 1.082
C13-H25: 1.090
C13-H26: 1.092
C13-H27: 1.087
C14-H28: 1.090
C14-H29: 1.091
C14-H30: 1.091
C15-H31: 1.089
C15-H32: 1.091
C15-H33: 1.091
C16-H34: 1.089
C16-H35: 1.087

angle: value (degrees)
C1-N2-C3: 110.7
C1-N2-C4: 115.1
C3-N2-C4: 113.9
N2-C4-N5: 117.7
N2-C4-C9: 121.7
N5-C4-C9: 120.6
C4-N5-C6: 117.4
N5-C6-N7: 127.7
C6-N7-C8: 113.7
N7-C8-C9: 124.9
N7-C8-S17: 120.5
C9-C8-S17: 114.5
C8-C9-C10: 114.3
C8-C9-C4: 115.2